Relaxed molecules, calculated positions (Å). Atoms in the order of the SMILES, hydrogens last

C=C/C=C(\CC(=O)O)C(=O)CF

21
C=C/C=C(\CC(=O)O)C(=O)CF
C -1.460 -2.513 1.407
C -1.089 -1.663 0.439
C -0.557 -0.349 0.740
C -0.174 0.559 -0.182
C -0.273 0.312 -1.667
C 0.799 -0.637 -2.133
O 0.611 -1.737 -2.584
O 2.028 -0.113 -1.971
C 0.309 1.899 0.220
O 0.393 2.811 -0.579
C 0.649 2.205 1.671
F 1.345 1.182 2.289
H -1.848 -3.493 1.175
H -1.376 -2.240 2.452
H -1.166 -1.966 -0.597
H -0.465 -0.106 1.790
H -1.234 -0.117 -1.938
H -0.145 1.264 -2.179
H 2.655 -0.786 -2.266
H -0.268 2.384 2.235
H 1.265 3.100 1.679

O=S(=O)(O)Oc1ccco1

14
O=S(=O)(O)Oc1ccco1
O -0.275 -3.140 -1.653
S 0.257 -2.124 -0.847
O 1.493 -1.484 -1.095
O 0.227 -2.658 0.624
O -0.886 -0.988 -0.789
C -0.525 0.208 -0.257
C -0.537 1.452 -0.770
C -0.095 2.296 0.306
C 0.153 1.489 1.361
O -0.118 0.183 1.035
H 0.584 -1.977 1.213
H -0.810 1.726 -1.772
H 0.029 3.363 0.283
H 0.505 1.655 2.360